# Computed conformers (isolated molecules, atoms numbered as in the SMILES, hydrogens last, from a machine-learned potential, ±0.4 kJ/mol)

## OCCc1ccc(C(F)F)cc1

{"conformer": "1", "shape": "H13-O1-C2-C3 61°; O1-C2-C3-C4 -62°; C2-C3-C4-C5 -83°; C6-C7-C8-F9 151°", "relative_energy_kj_per_mol": 0.0}
{"conformer": "2", "shape": "H13-O1-C2-C3 61°; O1-C2-C3-C4 -62°; C2-C3-C4-C5 93°; C6-C7-C8-F9 163°", "relative_energy_kj_per_mol": 0.5}
{"conformer": "3", "shape": "H13-O1-C2-C3 180°; O1-C2-C3-C4 180°; C2-C3-C4-C5 -89°; C6-C7-C8-F9 151°", "relative_energy_kj_per_mol": 4.0}
{"conformer": "4", "shape": "H13-O1-C2-C3 -171°; O1-C2-C3-C4 68°; C2-C3-C4-C5 97°; C6-C7-C8-F9 -26°", "relative_energy_kj_per_mol": 4.8}
{"conformer": "5", "shape": "H13-O1-C2-C3 67°; O1-C2-C3-C4 63°; C2-C3-C4-C5 -93°; C6-C7-C8-F9 -26°", "relative_energy_kj_per_mol": 7.6}

## OCCc1ccc(Cl)cc1

{"conformer": "1", "shape": "H11-O1-C2-C3 -61°; O1-C2-C3-C4 62°; C2-C3-C4-C5 -94°", "relative_energy_kj_per_mol": 0.0}
{"conformer": "2", "shape": "H11-O1-C2-C3 180°; O1-C2-C3-C4 180°; C2-C3-C4-C5 89°", "relative_energy_kj_per_mol": 4.2}
{"conformer": "3", "shape": "H11-O1-C2-C3 173°; O1-C2-C3-C4 -69°; C2-C3-C4-C5 -103°", "relative_energy_kj_per_mol": 4.9}
{"conformer": "4", "shape": "H11-O1-C2-C3 -65°; O1-C2-C3-C4 -178°; C2-C3-C4-C5 -91°", "relative_energy_kj_per_mol": 5.0}
{"conformer": "5", "shape": "H11-O1-C2-C3 70°; O1-C2-C3-C4 64°; C2-C3-C4-C5 91°", "relative_energy_kj_per_mol": 7.9}